Proton affinities (computed, isolated molecules, 298.15 K, machine-learned potential, ±0.02 eV)

**CC(=O)c1cncc([N+](=O)[O-])c1**

ion formed: atom, proton affinity (eV)
CC(=O)c1c[nH+]cc([N+](=O)[O-])c1: N, 8.991
CC(=[OH+])c1cncc([N+](=O)[O-])c1: O, 8.230

**CC(C)(C)c1cncc(-c2ccccc2)c1**

CC(C)(C)c1c[nH+]cc(-c2ccccc2)c1: N, 10.052

**CC(C)(C)c1cncc(Br)c1**

CC(C)(C)c1c[nH+]cc(Br)c1: N, 9.684

**CC(C)(C)c1cncc(C(C)(C)C)c1**

CC(C)(C)c1c[nH+]cc(C(C)(C)C)c1: N, 10.136

**CC(C)(C)c1cncc(C(F)(F)F)c1**

CC(C)(C)c1c[nH+]cc(C(F)(F)F)c1: N, 9.535

**CC(C)(C)c1cncc(C(N)=O)c1**

CC(C)(C)c1c[nH+]cc(C(N)=O)c1: N, 9.778
CC(C)(C)c1cncc(C(N)=[OH+])c1: O, 9.115

**CC(C)(C)c1cncc(C2CC2)c1**

CC(C)(C)c1c[nH+]cc(C2CC2)c1: N, 10.093

**CC(C)(C)c1cncc(C=O)c1**

CC(C)(C)c1c[nH+]cc(C=O)c1: N, 9.623
CC(C)(C)c1cncc(C=[OH+])c1: O, 8.599